# Conformers, calculated (isolated molecules, atoms numbered as in the SMILES, hydrogens last, from a machine-learned potential, ±0.004 eV)

## C1COCC[C@@H]2CC[C@H]2C1

{"conformer": "1", "shape": "differs in other angles", "delta_e_ev": 0.000}
{"conformer": "2", "shape": "differs in other angles", "delta_e_ev": 0.056}
{"conformer": "3", "shape": "differs in other angles", "delta_e_ev": 0.150}
{"conformer": "4", "shape": "differs in other angles", "delta_e_ev": 0.256}

## N#CCC=C=Cc1ccc([N+](=O)[O-])cc1

{"conformer": "1", "shape": "C2-C3-C4-C5 119°; C5-C6-C7-C8 -178°; C9-C10-N11-O12 -179°", "delta_e_ev": 0.000}
{"conformer": "2", "shape": "C2-C3-C4-C5 121°; C5-C6-C7-C8 -179°; C9-C10-N11-O12 -180°", "delta_e_ev": 0.009}

## CC(C)(C)COCF

{"conformer": "1", "shape": "C1-C2-C5-O6 61°; C2-C5-O6-C7 -174°; C5-O6-C7-F8 -70°", "delta_e_ev": 0.000}
{"conformer": "2", "shape": "C1-C2-C5-O6 163°; C2-C5-O6-C7 90°; C5-O6-C7-F8 -94°", "delta_e_ev": 0.125}
{"conformer": "3", "shape": "C1-C2-C5-O6 61°; C2-C5-O6-C7 180°; C5-O6-C7-F8 180°", "delta_e_ev": 0.169}

## CO[C@@H](O)C(=O)CCF

{"conformer": "1", "shape": "C1-O2-C3-O4 64°; O2-C3-O4-H14 102°; O2-C3-C5-O6 -119°; C3-C5-C7-C8 159°; C5-C7-C8-F9 -70°; hydrogen bond O4-H···O6 2.04 Å", "delta_e_ev": 0.000}
{"conformer": "2", "shape": "C1-O2-C3-O4 64°; O2-C3-O4-H14 98°; O2-C3-C5-O6 -116°; C3-C5-C7-C8 178°; C5-C7-C8-F9 -179°; hydrogen bond O4-H···O6 2.05 Å", "delta_e_ev": 0.004}
{"conformer": "3", "shape": "C1-O2-C3-O4 63°; O2-C3-O4-H14 101°; O2-C3-C5-O6 -120°; C3-C5-C7-C8 38°; C5-C7-C8-F9 58°; hydrogen bond O4-H···O6 2.03 Å", "delta_e_ev": 0.010}
{"conformer": "4", "shape": "C1-O2-C3-O4 64°; O2-C3-O4-H14 97°; O2-C3-C5-O6 -114°; C3-C5-C7-C8 -166°; C5-C7-C8-F9 73°; hydrogen bond O4-H···O6 2.05 Å", "delta_e_ev": 0.031}
{"conformer": "5", "shape": "C1-O2-C3-O4 -54°; O2-C3-O4-H14 116°; O2-C3-C5-O6 -124°; C3-C5-C7-C8 38°; C5-C7-C8-F9 58°; hydrogen bond O4-H···O6 2.00 Å", "delta_e_ev": 0.067}

## FC(F)(F)O[C@@]12CCCC[C@H]1CCCNC2

{"conformer": "1", "shape": "F1-C2-O5-C6 -81°; C2-O5-C6-C7 53°; O5 on C6 axial; C16 on C6 equatorial; C12 on C11 equatorial", "delta_e_ev": 0.000}
{"conformer": "2", "shape": "F1-C2-O5-C6 -74°; C2-O5-C6-C7 53°; O5 on C6 axial; C16 on C6 equatorial; C12 on C11 equatorial", "delta_e_ev": 0.045}
{"conformer": "3", "shape": "F1-C2-O5-C6 -74°; C2-O5-C6-C7 50°; O5 on C6 axial; C16 on C6 equatorial; C12 on C11 equatorial", "delta_e_ev": 0.096}
{"conformer": "4", "shape": "F1-C2-O5-C6 163°; C2-O5-C6-C7 48°", "delta_e_ev": 0.176}

## Cc1ccc(-c2cccnc2C(=O)O)cc1

{"conformer": "1", "shape": "C4-C5-C6-C7 55°; N10-C11-C12-O13 -174°; C11-C12-O14-H25 -2°; hydrogen bond O14-H···N10 1.90 Å", "delta_e_ev": 0.000}
{"conformer": "2", "shape": "C4-C5-C6-C7 118°; N10-C11-C12-O13 174°; C11-C12-O14-H25 2°; hydrogen bond O14-H···N10 1.90 Å", "delta_e_ev": 0.004}
{"conformer": "3", "shape": "C4-C5-C6-C7 92°; N10-C11-C12-O13 180°; C11-C12-O14-H25 0°; hydrogen bond O14-H···N10 1.92 Å", "delta_e_ev": 0.022}
{"conformer": "4", "shape": "C4-C5-C6-C7 50°; N10-C11-C12-O13 -128°; C11-C12-O14-H25 -177°", "delta_e_ev": 0.149}
{"conformer": "5", "shape": "C4-C5-C6-C7 -131°; N10-C11-C12-O13 65°; C11-C12-O14-H25 -180°", "delta_e_ev": 0.155}